**Calculated effects of one substituent (isolated molecules, 298.15 K, machine-learned potential, ±0.02 eV)**

Bond dissociation enthalpy:

substituent	molecule	product	bond dissociation enthalpy (eV)
ethynyl	C#CCC(=O)OCNC(C)=O	C#C[CH2] + CC(=O)NCO[C]=O	3.488
methoxy	COCC(=O)OCNC(C)=O	[CH2]OC + CC(=O)NCO[C]=O	3.824
chloro	CC(=O)NCOC(=O)CCl	CC(=O)NCO[C]=O + [CH2]Cl	3.827
hydroxy	CC(=O)NCOC(=O)CO	CC(=O)NCO[C]=O + [CH2]O	3.959
tert-butyl	CC(=O)NCOC(=O)CC(C)(C)C	CC(=O)NCO[C]=O + [CH2]C(C)(C)C	4.113

Deprotonation enthalpy:

substituent	molecule	product	deprotonation enthalpy (eV)
nitro	O=[N+]([O-])C1CCN=N1	O=[N+]([O-])[C-]1CCN=N1	14.630
formyl	O=CC1CCN=N1	O=C[C-]1CCN=N1	14.702
carboxy	O=C(O)C1CCN=N1	O=C(O)[C-]1CCN=N1	14.769
cyano	N#CC1CCN=N1	N#C[C-]1CCN=N1	14.906
methylsulfonyl	CS(=O)(=O)C1CCN=N1	CS(=O)(=O)[C-]1CCN=N1	15.061